Heats of reaction, computed (isolated molecules, 298.15 K, from a machine-learned potential, ±0.03 eV):

reaction: heat of reaction (eV), ΔG (eV)
- COc1ccc(CCN=[N+]=[N-])cc1[N+](=O)[O-] + O -> COc1ccc(CCN=[N+]=[N-])cc1 + O[N+](=O)[O-]: 1.035, 0.997
- COc1ccc(C(Cl)CN=[N+]=[N-])cc1 + Cl -> COc1ccc(CCN=[N+]=[N-])cc1 + ClCl: 1.281, 1.252
- CSC(CCl)N=[N+]=[N-] + Cl -> CSC(C)N=[N+]=[N-] + ClCl: 1.110, 1.091
- CSC(C)(Cl)N=[N+]=[N-] + Cl -> CSC(C)N=[N+]=[N-] + ClCl: 1.261, 1.217
- CCN=[N+]=[N-] + CSC -> CSCCN=[N+]=[N-] + C: -0.115, -0.027
- [N-]=[N+]=NCCSCCl + Cl -> CSCCN=[N+]=[N-] + ClCl: 1.174, 1.137
- CC(N=[N+]=[N-])c1ccc(CCl)cc1 + Cl -> Cc1ccc(C(C)N=[N+]=[N-])cc1 + ClCl: 1.173, 1.128
- Cc1ccc(C(C)N=[N+]=[N-])c([N+](=O)[O-])c1 + O -> Cc1ccc(C(C)N=[N+]=[N-])cc1 + O[N+](=O)[O-]: 1.205, 1.122
- N#CCCC(Cl)N=[N+]=[N-] + Cl -> N#CCCCN=[N+]=[N-] + ClCl: 1.317, 1.286
- CCC#N + CCN=[N+]=[N-] -> N#CCCCN=[N+]=[N-] + C: -0.121, -0.022
- OB(O)CCn1ccnn1 -> [N-]=[N+]=NCCB(O)O + C#C: 3.057, 2.472
- CCB(O)O + CN=[N+]=[N-] -> [N-]=[N+]=NCCB(O)O + C: -0.220, -0.110
- FC(F)CCn1ccnn1 -> [N-]=[N+]=NCCC(F)F + C#C: 2.862, 2.306
- [N-]=[N+]=NCCC(F)(F)Cl + Cl -> [N-]=[N+]=NCCC(F)F + ClCl: 1.260, 1.231
- NC(=O)CCn1ccnn1 -> [N-]=[N+]=NCCC(N)=O + C#C: 2.940, 2.381
- CCC(N)=O + CN=[N+]=[N-] -> [N-]=[N+]=NCCC(N)=O + C: -0.213, -0.081